## Conformers, computed (isolated molecules, atoms numbered as in the SMILES, hydrogens last, from a machine-learned potential, ±0.004 eV)

### CNC(=O)CN(C)C

conformer  shape                                                  energy above the lowest (eV)
1          C1-N2-C3-O4 0°; N2-C3-C5-N6 24°; C3-C5-N6-C7 77°       0.000
2          C1-N2-C3-O4 1°; N2-C3-C5-N6 115°; C3-C5-N6-C7 69°      0.189
3          C1-N2-C3-O4 -4°; N2-C3-C5-N6 154°; C3-C5-N6-C7 -65°    0.226
4          C1-N2-C3-O4 -178°; N2-C3-C5-N6 -64°; C3-C5-N6-C7 -64°  0.237
5          C1-N2-C3-O4 174°; N2-C3-C5-N6 175°; C3-C5-N6-C7 67°    0.290

### C[C@@]1(Cc2ccns2)CC[C@H](C(F)(F)F)C[C@H]1Cl

conformer  shape                                                                                                                                     energy above the lowest (eV)
1          C1-C2-C3-C4 -63°; C2-C3-C4-C5 81°; C10-C11-C12-F13 -63°; C1 on C2 equatorial; C3 on C2 axial; C12 on C11 equatorial; Cl18 on C17 axial    0.000
2          C1-C2-C3-C4 -61°; C2-C3-C4-C5 -90°; C10-C11-C12-F13 178°; C1 on C2 equatorial; C3 on C2 axial; C12 on C11 equatorial; Cl18 on C17 axial   0.006
3          C1-C2-C3-C4 -179°; C2-C3-C4-C5 83°; C10-C11-C12-F13 175°; C1 on C2 axial; C3 on C2 equatorial; C12 on C11 axial; Cl18 on C17 equatorial   0.019
4          C1-C2-C3-C4 -177°; C2-C3-C4-C5 -88°; C10-C11-C12-F13 175°; C1 on C2 axial; C3 on C2 equatorial; C12 on C11 axial; Cl18 on C17 equatorial  0.032

### COC(=O)C1(C[C@@H]2CCc3ncncc3C2)CCCC1

conformer  shape                                                                   energy above the lowest (eV)
1          C1-O2-C3-O4 -1°; O2-C3-C5-C6 -51°; C3-C5-C6-C7 -71°; C5-C6-C7-C8 -174°  0.000
2          C1-O2-C3-O4 -1°; O2-C3-C5-C6 -49°; C3-C5-C6-C7 -71°; C5-C6-C7-C8 -175°  0.007
3          C1-O2-C3-O4 1°; O2-C3-C5-C6 53°; C3-C5-C6-C7 69°; C5-C6-C7-C8 -72°      0.020
4          C1-O2-C3-O4 0°; O2-C3-C5-C6 -55°; C3-C5-C6-C7 -54°; C5-C6-C7-C8 -85°    0.041
5          C1-O2-C3-O4 1°; O2-C3-C5-C6 -152°; C3-C5-C6-C7 82°; C5-C6-C7-C8 -57°    0.057

### CC/C=C/c1cccc(N(C)C)c1

conformer  shape                                                     energy above the lowest (eV)
1          C1-C2-C3-C4 -119°; C3-C4-C5-C6 9°; C8-C9-N10-C11 -163°    0.000
2          C1-C2-C3-C4 119°; C3-C4-C5-C6 10°; C8-C9-N10-C11 -165°    0.001
3          C1-C2-C3-C4 119°; C3-C4-C5-C6 -15°; C8-C9-N10-C11 -161°   0.001
4          C1-C2-C3-C4 118°; C3-C4-C5-C6 -165°; C8-C9-N10-C11 -163°  0.001
5          C1-C2-C3-C4 118°; C3-C4-C5-C6 163°; C8-C9-N10-C11 -165°   0.002

### CO[C@@H]1CC[C@@H]1C(F)F

conformer  shape                                 energy above the lowest (eV)
1          C1-O2-C3-C4 -171°; C5-C6-C7-F8 66°    0.000
2          C1-O2-C3-C4 -71°; C5-C6-C7-F8 -38°    0.023
3          C1-O2-C3-C4 -73°; C5-C6-C7-F8 64°     0.052
4          C1-O2-C3-C4 -172°; C5-C6-C7-F8 -38°   0.056
5          C1-O2-C3-C4 -171°; C5-C6-C7-F8 -171°  0.090

### CC(=O)N[C@@H]1CC[C@@H](c2ccc(Cl)cc2)C1

conformer  shape                                                   energy above the lowest (eV)
1          C1-C2-N4-C5 -178°; C2-N4-C5-C6 65°; C7-C8-C9-C10 58°    0.000
2          C1-C2-N4-C5 178°; C2-N4-C5-C6 -83°; C7-C8-C9-C10 68°    0.014
3          C1-C2-N4-C5 -175°; C2-N4-C5-C6 -162°; C7-C8-C9-C10 76°  0.017
4          C1-C2-N4-C5 -179°; C2-N4-C5-C6 -168°; C7-C8-C9-C10 63°  0.019